**Computed geometry (gas phase, Å, at the energy minimum)**

35
C8H18BN5O3
B 1.661 -0.301 1.570
H -0.585 -2.944 2.003
N -2.299 -0.413 -0.722
H -0.808 -2.079 3.371
H 1.711 1.726 -0.033
H -0.727 1.226 -3.063
H 3.587 -0.347 1.666
H -3.915 -0.914 -1.861
O 2.888 -0.592 1.055
C -1.372 0.655 -2.422
C 1.867 0.585 -1.839
O 1.581 0.308 2.784
C 0.550 -1.860 -0.173
N -2.532 0.179 -2.876
H 0.658 0.331 3.056
O -1.154 2.860 0.198
H 0.607 2.229 -1.271
C -0.738 1.683 0.874
N -3.029 -0.443 -1.825
N -0.693 -0.926 1.759
H 0.972 -2.680 0.405
H -0.397 -2.189 -0.606
H -1.948 2.652 -0.298
C 1.038 1.343 -0.806
H 2.474 1.296 -2.400
C -1.211 0.284 -1.076
H -1.568 1.250 1.428
C 0.339 -0.637 0.731
H -1.579 -1.081 1.286
N -0.309 -2.099 2.493
C -0.126 0.627 -0.085
H 0.022 2.005 1.584
H 2.544 -0.123 -1.369
H 1.248 0.045 -2.555
H 1.241 -1.656 -0.983
SMILES: CC[C@@](CO)(c1cn[nH]n1)[C@](C)(NN)B(O)O

40
C14H18N4O4
C 0.121 3.104 -0.334
H -1.449 3.371 2.713
N -0.595 -0.644 2.796
H -0.631 2.906 -1.097
H -3.284 -1.776 -1.847
C -0.694 0.167 -0.615
C -0.381 0.862 0.691
H 1.286 3.233 2.113
C 0.115 -1.438 -2.386
C 1.579 -2.827 1.743
N 2.449 -2.968 2.698
H -1.433 -2.612 -3.310
H -0.072 4.109 0.042
O 2.481 -0.873 0.753
O -0.608 3.784 2.503
H 1.627 3.798 -1.729
C -1.218 -2.176 -2.335
H 0.081 -0.661 -3.154
N 0.612 -3.810 1.782
H 1.379 -0.215 -1.119
N 0.875 -4.553 2.751
H -2.818 0.114 -0.285
H 1.706 2.066 -1.398
C -2.028 -0.584 -0.567
H -1.982 -1.349 0.210
C 0.441 -0.762 -1.066
C 0.309 2.751 2.165
H 0.931 -2.114 -2.645
H -0.759 0.933 -1.389
O 2.040 -4.056 3.368
H 0.350 1.989 2.943
C 1.629 -1.717 0.755
H -2.468 -0.457 -2.670
C -0.017 2.154 0.822
C -2.340 -1.235 -1.911
C 1.518 3.042 -0.954
H -1.146 -3.000 -1.622
C -0.494 0.048 1.871
O 0.599 -1.817 -0.084
H 2.287 3.214 -0.202
SMILES: CC/C(CO)=C(/C#N)[C@@H]1CCCC[C@@H]1OC(=O)c1nnon1

49
C17H26ClN3O2
C -2.601 -1.175 -1.958
H -0.795 -0.115 4.215
N 1.125 -0.411 0.738
H -2.941 2.902 2.508
H -2.168 -1.214 0.531
H -0.713 -2.012 -1.411
C -2.591 -1.662 -3.401
O 0.433 -0.733 -3.164
H -2.117 -2.641 -3.474
C -0.093 -1.177 0.962
H -0.216 0.889 2.913
H -2.034 -0.989 -4.050
C -2.308 0.354 2.777
C -0.352 -1.249 2.466
H -3.185 -1.868 -1.346
C 4.255 -0.052 -1.117
C 5.337 0.817 -1.135
H 6.186 2.567 -0.204
N -2.259 2.574 1.838
H -2.315 3.157 1.014
C -1.548 0.831 0.356
C 2.058 -0.746 -0.163
C -1.204 -1.036 -1.350
H -3.117 -0.211 -1.896
H -2.861 -0.575 2.653
C -1.302 -0.666 0.145
N 3.265 1.177 0.697
H 1.069 -1.274 -2.682
H -0.597 1.342 0.525
C 4.311 2.003 0.670
H 4.165 -0.886 -1.796
Cl -4.210 0.906 0.934
C 5.366 1.865 -0.225
H -3.607 -1.746 -3.786
C -0.857 0.031 3.136
O 1.975 -1.695 -0.939
H -1.087 -2.038 2.644
H -1.977 1.275 -0.543
C -2.459 1.203 1.520
C -0.336 -0.069 -2.178
H 0.576 -1.570 2.943
H 4.302 2.809 1.391
C 3.250 0.171 -0.185
H -0.973 0.634 -2.716
H 0.130 -2.185 0.609
H 1.357 0.382 1.318
H -2.792 0.897 3.590
H 6.139 0.681 -1.846
H 0.314 0.526 -1.531
SMILES: CC[C@@H](CO)[C@@H]1C[C@@](N)(Cl)CCC[C@@H]1NC(=O)c1ccccn1

49
C17H26ClN3O2
C 0.113 1.427 -0.613
Cl -2.019 -0.426 -4.745
H -2.324 -2.716 -0.890
H 0.142 4.305 -0.661
H 1.282 -0.177 -1.317
C 0.791 -0.017 4.509
C 2.942 -0.719 5.276
O -0.953 0.104 2.306
H -1.926 1.188 0.068
C -1.634 -2.331 -2.890
C 0.205 0.006 -1.214
H -0.067 -3.159 0.095
N 0.548 -0.992 0.989
C 3.185 -1.210 3.999
H -0.178 0.441 4.634
H -2.558 -2.709 -3.330
H -0.822 -2.643 -3.549
O -1.973 2.392 -1.553
H -1.417 -4.022 -1.629
C -0.201 -2.493 -0.759
C 0.130 -0.445 2.142
H -1.517 3.158 -1.906
C 1.098 3.783 -0.715
C -1.692 -0.810 -2.910
H 0.557 1.357 0.384
H -3.621 -0.734 -2.337
H 0.685 -2.611 -1.393
H 0.595 2.552 -2.408
C 1.129 -0.541 3.266
C -0.355 -0.113 -2.657
H 3.696 -0.813 6.044
C 0.977 2.422 -1.392
C -1.452 -2.938 -1.507
H 1.468 -1.409 1.011
C -1.298 1.958 -0.369
H 1.790 4.427 -1.256
H 1.974 1.991 -1.504
H -1.255 2.779 0.350
N -2.730 -0.320 -2.101
H 1.497 0.282 6.517
H -2.791 0.691 -2.128
H 1.466 3.675 0.305
H 0.371 -0.631 -3.283
H -1.290 -0.854 0.104
H 4.126 -1.689 3.763
N 2.301 -1.129 3.004
C -0.270 -1.063 -0.213
H -0.443 0.888 -3.071
C 1.720 -0.111 5.535
SMILES: CC[C@@H](CO)[C@@H]1C[C@@](N)(Cl)CCC[C@H]1NC(=O)c1ccccn1

49
C17H26ClN3O2
H -0.489 2.443 1.311
H 0.580 2.062 -0.022
H -1.754 1.918 -2.203
H -1.794 1.067 2.388
C -1.402 1.221 -0.208
C -0.448 2.336 0.225
C 1.928 -0.945 -2.485
H 1.043 -2.297 -3.877
C 0.547 -1.064 3.310
N 1.012 -0.507 -0.321
C 0.873 -0.209 2.088
H 1.826 0.087 -0.275
N -2.083 -2.256 2.423
C 3.860 -0.466 -4.326
H 4.651 -0.243 -5.026
C -1.356 1.021 -1.731
H 4.605 0.865 -2.806
C 2.851 -1.368 -4.640
C -0.823 -0.827 3.934
H -3.118 0.237 1.619
C 1.859 -1.613 -3.701
Cl -3.491 -0.613 4.085
H 2.837 -1.867 -5.598
H 1.945 -0.300 1.900
H -2.867 -2.350 1.792
C -2.074 0.127 1.911
H -1.816 3.950 -0.244
H -0.969 -1.529 4.757
H -1.820 -0.843 0.039
H -2.419 1.576 -0.004
N 2.892 -0.073 -2.169
H 1.290 -0.868 4.086
O -2.157 -0.048 -2.188
H -0.017 -1.755 0.930
C 0.134 -0.679 0.831
H -0.158 4.476 0.037
O -0.078 -1.957 -1.684
H 0.680 0.845 2.295
C -2.004 -0.959 2.982
H -0.866 0.173 4.366
H -0.323 0.916 -2.077
H -0.585 3.693 -1.477
H 0.650 -2.115 3.034
C 3.836 0.155 -3.082
C -0.769 3.690 -0.404
C -1.280 -0.087 0.610
C 0.860 -1.193 -1.456
H -1.645 -0.860 -2.085
H -2.155 -2.967 3.137
SMILES: CC[C@@H](CO)[C@@H]1C[C@](N)(Cl)CCC[C@@H]1NC(=O)c1ccccn1

35
C13H19FO2
H -2.414 -0.927 1.396
C 0.823 2.858 -2.555
H -1.163 1.037 0.633
C 1.214 0.811 -3.693
H -1.531 -1.183 3.554
H 1.687 -0.160 1.876
C -0.940 -0.580 2.862
C 0.686 2.210 -1.342
H -2.403 -2.841 -0.295
H 2.533 0.821 0.689
H -1.295 -3.031 1.973
C 1.550 0.607 1.108
H -0.847 -2.409 -0.992
H 0.287 1.624 2.181
H 1.421 0.263 -4.601
H 0.116 -0.792 3.052
H -1.395 -0.207 -0.555
C 1.082 2.194 -3.740
C 0.819 0.820 -1.301
H 1.178 2.750 -4.661
H 0.498 2.779 -0.444
F 0.697 4.197 -2.585
C -1.320 -0.956 1.437
H -1.072 -3.996 -0.267
C 1.084 0.133 -2.485
H -1.153 0.986 4.017
C -0.848 0.030 0.359
C -1.324 -2.941 -0.171
C 0.646 0.059 -0.006
H 1.192 -0.944 -2.463
O 1.095 1.815 1.685
H 0.982 -0.964 -0.197
O -1.205 0.809 3.076
C -0.883 -2.399 1.182
H 0.204 -2.472 1.271
SMILES: CC[C@@H](CO)C[C@H](CO)c1cccc(F)c1